Tautomers, computed (isolated molecules, 298.15 K, ±0.03 eV)

tautomer A: tautomer B | ΔH (A to B) (eV) | ΔG (A to B) (eV)
CC(=O)CCC(O)(O)O: C=C(O)CCC(O)(O)O | 0.580 | 0.642
CC(=O)CCC(O)(O)O: CC(O)=CCC(O)(O)O | 0.433 | 0.462
CC(CCCc1ccccc1)[N+](=O)[O-]: CC(CCCc1ccccc1)=[N+]([O-])O | 0.473 | 0.466
CC(=O)NCCC(CC(F)(F)F)C(=O)O: C=C(O)NCCC(CC(F)(F)F)C(=O)O | 1.102 | 1.132
CC(=O)NCCC(CC(F)(F)F)C(=O)O: CC(O)=NCCC(CC(F)(F)F)=C(O)O | 1.339 | 1.364
CC(=O)NCCC(CC(F)(F)F)C(=O)O: CC(=O)NCCC(CC(F)(F)F)=C(O)O | 0.789 | 0.816
CC(=O)NCCC(CC(F)(F)F)C(=O)O: CC(O)=NCCC(CC(F)(F)F)C(=O)O | 0.587 | 0.613
CC(=O)C1CCCC(Br)O1: C=C(O)C1CCCC(Br)O1 | 0.495 | 0.513
CC(=O)C1CCCC(Br)O1: CC(O)=C1CCCC(Br)O1 | 0.483 | 0.481